## Conformers, computed (isolated molecules, atoms numbered as in the SMILES, hydrogens last, ±0.1 kcal/mol)

### CC(=O)[C@H]1SCOC[C@H]1CN[C@H](N)c1nocc1Br

conformer	shape	relative energy (kcal/mol)
1	C1-C2-C4-S5 11°; C8-C9-C10-N11 169°; C9-C10-N11-C12 -170°; C10-N11-C12-N13 65°; N11-C12-N13-H33 172°; C2 on C4 equatorial; C10 on C9 axial	0.00
2	C1-C2-C4-S5 -18°; C8-C9-C10-N11 -49°; C9-C10-N11-C12 -161°; C10-N11-C12-N13 72°; N11-C12-N13-H33 71°; C2 on C4 equatorial; C10 on C9 axial	0.47
3	C1-C2-C4-S5 165°; C8-C9-C10-N11 -74°; C9-C10-N11-C12 -88°; C10-N11-C12-N13 -81°; N11-C12-N13-H33 179°; C2 on C4 equatorial; C10 on C9 axial	1.72
4	C1-C2-C4-S5 -21°; C8-C9-C10-N11 54°; C9-C10-N11-C12 177°; C10-N11-C12-N13 -170°; N11-C12-N13-H33 -62°; C2 on C4 equatorial; C10 on C9 axial	2.11
5	C1-C2-C4-S5 8°; C8-C9-C10-N11 177°; C9-C10-N11-C12 82°; C10-N11-C12-N13 -168°; N11-C12-N13-H33 71°	2.24

### CC(=O)[C@H]1SCOC[C@H]1CN[C@@H](N)c1nocc1Br

conformer	shape	relative energy (kcal/mol)
1	C1-C2-C4-S5 85°; C8-C9-C10-N11 174°; C9-C10-N11-C12 73°; C10-N11-C12-N13 55°; N11-C12-N13-H33 -163°; C2 on C4 axial; C10 on C9 equatorial	0.00
2	C1-C2-C4-S5 82°; C8-C9-C10-N11 -63°; C9-C10-N11-C12 177°; C10-N11-C12-N13 175°; N11-C12-N13-H33 -72°; C2 on C4 axial; C10 on C9 equatorial	3.17
3	C1-C2-C4-S5 81°; C8-C9-C10-N11 -67°; C9-C10-N11-C12 170°; C10-N11-C12-N13 57°; N11-C12-N13-H33 60°; C2 on C4 axial; C10 on C9 equatorial	3.38
4	C1-C2-C4-S5 84°; C8-C9-C10-N11 -67°; C9-C10-N11-C12 -81°; C10-N11-C12-N13 -62°; N11-C12-N13-H33 -72°; C2 on C4 axial; C10 on C9 equatorial	3.98
5	C1-C2-C4-S5 -48°; C8-C9-C10-N11 57°; C9-C10-N11-C12 148°; C10-N11-C12-N13 58°; N11-C12-N13-H33 -63°; C2 on C4 axial; C10 on C9 equatorial	5.16

### CC(=O)[C@H]1SCOC[C@@H]1CN[C@H](N)c1nocc1Br

conformer	shape	relative energy (kcal/mol)
1	C1-C2-C4-S5 77°; C8-C9-C10-N11 173°; C9-C10-N11-C12 169°; C10-N11-C12-N13 -171°; N11-C12-N13-H33 -66°; C2 on C4 axial; C10 on C9 axial	0.00
2	C1-C2-C4-S5 -40°; C8-C9-C10-N11 -71°; C9-C10-N11-C12 154°; C10-N11-C12-N13 55°; N11-C12-N13-H33 -81°; C2 on C4 equatorial; C10 on C9 equatorial	1.44
3	C1-C2-C4-S5 77°; C8-C9-C10-N11 56°; C9-C10-N11-C12 -125°; C10-N11-C12-N13 -59°; N11-C12-N13-H33 162°; C2 on C4 axial; C10 on C9 axial	1.96
4	C1-C2-C4-S5 58°; C8-C9-C10-N11 63°; C9-C10-N11-C12 -164°; C10-N11-C12-N13 -171°; N11-C12-N13-H33 72°; C2 on C4 axial; C10 on C9 axial	2.07
5	C1-C2-C4-S5 79°; C8-C9-C10-N11 -74°; C9-C10-N11-C12 178°; C10-N11-C12-N13 -173°; N11-C12-N13-H33 -45°; C2 on C4 axial; C10 on C9 axial	2.95

### C#Cc1cccc(CCC)c1

conformer	shape	relative energy (kcal/mol)
1	C6-C7-C8-C9 -89°; C7-C8-C9-C10 180°	0.00
2	C6-C7-C8-C9 -104°; C7-C8-C9-C10 64°	0.04

### CC(=O)NC[P@H]c1ccc([N+](=O)[O-])cc1

conformer	shape	relative energy (kcal/mol)
1	C1-C2-N4-C5 176°; C2-N4-C5-P6 -114°; N4-C5-P6-C7 43°; C5-P6-C7-C8 47°; C9-C10-N11-O12 -179°	0.00
2	C1-C2-N4-C5 171°; C2-N4-C5-P6 -97°; N4-C5-P6-C7 43°; C5-P6-C7-C8 81°; C9-C10-N11-O12 -178°	0.09
3	C1-C2-N4-C5 -176°; C2-N4-C5-P6 76°; N4-C5-P6-C7 45°; C5-P6-C7-C8 87°; C9-C10-N11-O12 179°	0.09
4	C1-C2-N4-C5 -179°; C2-N4-C5-P6 124°; N4-C5-P6-C7 -82°; C5-P6-C7-C8 3°; C9-C10-N11-O12 -1°	1.10
5	C1-C2-N4-C5 -176°; C2-N4-C5-P6 103°; N4-C5-P6-C7 -68°; C5-P6-C7-C8 -75°; C9-C10-N11-O12 176°	1.24

### CO/C(CCO)=N/COc1ccccc1

conformer	shape	relative energy (kcal/mol)
1	C1-O2-C3-C4 176°; O2-C3-C4-C5 -69°; C3-C4-C5-O6 -53°; C4-C5-O6-H23 -35°; C3-N7-C8-O9 -70°	0.00
2	C1-O2-C3-C4 178°; O2-C3-C4-C5 -71°; C3-C4-C5-O6 72°; C4-C5-O6-H23 -47°; C3-N7-C8-O9 -60°	0.17
3	C1-O2-C3-C4 176°; O2-C3-C4-C5 -69°; C3-C4-C5-O6 -52°; C4-C5-O6-H23 -24°; C3-N7-C8-O9 -68°	0.77
4	C1-O2-C3-C4 -179°; O2-C3-C4-C5 72°; C3-C4-C5-O6 64°; C4-C5-O6-H23 -174°; C3-N7-C8-O9 -69°	1.21
5	C1-O2-C3-C4 177°; O2-C3-C4-C5 -77°; C3-C4-C5-O6 178°; C4-C5-O6-H23 -70°; C3-N7-C8-O9 -59°	1.34